Computed proton affinities (isolated molecules, 298.15 K, machine-learned potential, ±0.02 eV):

**NC1CCCC1C(=O)O**

ion formed: atom, proton affinity (eV)
[NH3+]C1CCCC1C(=O)O: N, 9.777

**NC1CCCC1C1CC1**

[NH3+]C1CCCC1C1CC1: N, 9.762

**NC1CCCC1C=O**

[NH3+]C1CCCC1C=O: N, 9.746

**NC1CCCC1F**

[NH3+]C1CCCC1F: N, 9.513

**NC1CCCC1N**

NC1CCCC1[NH3+]: N, 9.987

**NC1CCCC1O**

[NH3+]C1CCCC1O: N, 9.714

**NC1CCCC1S**

[NH3+]C1CCCC1S: N, 9.649

**NC1CCCC1[N+](=O)[O-]**

[NH3+]C1CCCC1[N+](=O)[O-]: N, 9.349

**NCC1CCCC1C=O**

[NH3+]CC1CCCC1C=O: N, 9.970

**NCC1CCCC1CN**

NCC1CCCC1C[NH3+]: N, 10.446

**NCC1CCCC1F**

[NH3+]CC1CCCC1F: N, 9.746

**NCC1CCCC1N**

NCC1CCCC1[NH3+]: N, 10.208
NC1CCCC1C[NH3+]: N, 10.194